Effects of one substituent (calculated, gas phase, 298.15 K, from a machine-learned potential, ±2 kJ/mol):

**Bond dissociation enthalpy**

substituent: molecule, product, bond dissociation enthalpy (kJ/mol)
trimethylsilyl: C[Si](C)(C)C(=O)CCC(=O)OC(F)(F)F, C[Si](C)(C)C(=O)[CH]CC(=O)OC(F)(F)F + [H], 387.8
H: O=CCCC(=O)OC(F)(F)F, O=C[CH]CC(=O)OC(F)(F)F + [H], 388.4
cyano: N#CC(=O)CCC(=O)OC(F)(F)F, N#CC(=O)[CH]CC(=O)OC(F)(F)F + [H], 388.8
carboxymethyl: O=C(O)CC(=O)CCC(=O)OC(F)(F)F, O=C(O)CC(=O)[CH]CC(=O)OC(F)(F)F + [H], 394.4
methylthio: CSC(=O)CCC(=O)OC(F)(F)F, CSC(=O)[CH]CC(=O)OC(F)(F)F + [H], 395.1
acetamido: CC(=O)NC(=O)CCC(=O)OC(F)(F)F, CC(=O)NC(=O)[CH]CC(=O)OC(F)(F)F + [H], 401.1

fluoro: CSc1cccc(C(=O)NCF)c1, CSc1c[c]ccc1 + O=[C]NCF, 418.0
dimethylamino: CSc1cccc(C(=O)NCN(C)C)c1, CSc1c[c]ccc1 + CN(C)CN[C]=O, 419.0
cyclopropyl: CSc1cccc(C(=O)NCC2CC2)c1, CSc1c[c]ccc1 + O=[C]NCC1CC1, 423.5
methoxy: COCNC(=O)c1cccc(SC)c1, COCN[C]=O + CSc1c[c]ccc1, 423.6
ethyl: CCCNC(=O)c1cccc(SC)c1, CCCN[C]=O + CSc1c[c]ccc1, 423.7
H: CNC(=O)c1cccc(SC)c1, CN[C]=O + CSc1c[c]ccc1, 424.1
phenyl: CSc1cccc(C(=O)NCc2ccccc2)c1, CSc1c[c]ccc1 + O=[C]NCc1ccccc1, 425.6
methylthio: CSCNC(=O)c1cccc(SC)c1, CSCN[C]=O + CSc1c[c]ccc1, 425.6
ethynyl: C#CCNC(=O)c1cccc(SC)c1, C#CCN[C]=O + CSc1c[c]ccc1, 426.3
methoxycarbonyl: COC(=O)CNC(=O)c1cccc(SC)c1, COC(=O)CN[C]=O + CSc1c[c]ccc1, 428.3
hydroxymethyl: CSc1cccc(C(=O)NCCO)c1, CSc1c[c]ccc1 + O=[C]NCCO, 428.3
carboxy: CSc1cccc(C(=O)NCC(=O)O)c1, CSc1c[c]ccc1 + O=[C]NCC(=O)O, 428.9
carbamoyl: CSc1cccc(C(=O)NCC(N)=O)c1, CSc1c[c]ccc1 + NC(=O)CN[C]=O, 429.7
acetamido: CSc1cccc(C(=O)NCNC(C)=O)c1, CSc1c[c]ccc1 + CC(=O)NCN[C]=O, 429.9
bromo: CSc1cccc(C(=O)NCBr)c1, CSc1c[c]ccc1 + O=[C]NCBr, 430.1
mercapto: CSc1cccc(C(=O)NCS)c1, CSc1c[c]ccc1 + O=[C]NCS, 430.2
cyano: CSc1cccc(C(=O)NCC#N)c1, CSc1c[c]ccc1 + N#CCN[C]=O, 430.3
hydroxy: CSc1cccc(C(=O)NCO)c1, CSc1c[c]ccc1 + O=[C]NCO, 431.2
methylsulfonyl: CSc1cccc(C(=O)NCS(C)(=O)=O)c1, CSc1c[c]ccc1 + CS(=O)(=O)CN[C]=O, 433.5
nitro: CSc1cccc(C(=O)NC[N+](=O)[O-])c1, CSc1c[c]ccc1 + O=[C]NC[N+](=O)[O-], 436.2

**Proton affinity**

substituent: molecule, product, proton affinity (kJ/mol)
cyano: COC(O)C(=O)OCC#N, COC([OH2+])C(=O)OCC#N, 766.1
nitro: COC(O)C(=O)OC[N+](=O)[O-], COC([OH2+])C(=O)OC[N+](=O)[O-], 771.3
trifluoromethyl: COC(O)C(=O)OCC(F)(F)F, COC([OH2+])C(=O)OCC(F)(F)F, 773.1
fluoro: COC(O)C(=O)OCF, COC([OH2+])C(=O)OCF, 776.3
chloro: COC(O)C(=O)OCCl, COC([OH2+])C(=O)OCCl, 779.2
bromo: COC(O)C(=O)OCBr, COC([OH2+])C(=O)OCBr, 783.6
hydroxy: COC(O)C(=O)OCO, COC([OH2+])C(=O)OCO, 788.0
mercapto: COC(O)C(=O)OCS, COC([OH2+])C(=O)OCS, 791.7
ethynyl: C#CCOC(=O)C(O)OC, C#CCOC(=O)C([OH2+])OC, 795.4
H: COC(=O)C(O)OC, COC(=O)C([OH2+])OC, 796.4
methylsulfonyl: COC(O)C(=O)OCS(C)(=O)=O, COC([OH2+])C(=O)OCS(C)(=O)=O, 804.4
formyl: COC(O)C(=O)OCC=O, COC([OH2+])C(=O)OCC=O, 808.8
hydroxymethyl: COC(O)C(=O)OCCO, COC([OH2+])C(=O)OCCO, 811.7
acetoxy: COC(O)C(=O)OCOC(C)=O, COC([OH2+])C(=O)OCOC(C)=O, 814.1
carboxy: COC(O)C(=O)OCC(=O)O, COC([OH2+])C(=O)OCC(=O)O, 815.9